**Conformers of Cc1nsc(CC(=O)Nc2cccnc2[C@@H](O)c2ccccc2)n1 (calculated, gas phase, atoms numbered as in the SMILES, hydrogens last, ±0.4 kJ/mol)**

conformer: shape, energy above the lowest (kJ/mol)
1: S4-C5-C6-C7 -117°; C5-C6-C7-O8 154°; C6-C7-N9-C10 180°; C7-N9-C10-C11 36°; N14-C15-C16-O17 123°; hydrogen bond N9-H···O17 2.19 Å; hydrogen bond N9-H···N24 2.14 Å, 0.00
2: S4-C5-C6-C7 -118°; C5-C6-C7-O8 133°; C6-C7-N9-C10 179°; C7-N9-C10-C11 -2°; N14-C15-C16-O17 -15°; hydrogen bond N9-H···N24 2.10 Å; hydrogen bond O17-H···N14 1.94 Å, 2.42
3: S4-C5-C6-C7 -120°; C5-C6-C7-O8 136°; C6-C7-N9-C10 -175°; C7-N9-C10-C11 -17°; N14-C15-C16-O17 -12°; hydrogen bond N9-H···N24 2.08 Å; hydrogen bond O17-H···N14 1.93 Å, 2.64
4: S4-C5-C6-C7 -29°; C5-C6-C7-O8 60°; C6-C7-N9-C10 169°; C7-N9-C10-C11 44°; N14-C15-C16-O17 124°; hydrogen bond N9-H···O17 2.08 Å, 3.97